# Calculated bond strengths (isolated molecules, 298.15 K, some bonds left out, machine-learned potential, ±0.5 kcal/mol)

## CC(=O)CC=NCS

bond: radicals formed, bond dissociation enthalpy (kcal/mol)
- C-H: CC(=O)C[C]=NCS + [H], 98.1
- C-H: [CH2]C(=O)CC=NCS + [H], 96.1
- S-H: CC(=O)CC=NC[S] + [H], 87.4
- C-C: [CH3] + O=[C]CC=NCS, 85.1
- C-C: [CH2]C(C)=O + [CH]=NCS, 84.8
- C-H: CC(=O)[CH]C=NCS + [H], 84.8
- C-H: CC(=O)CC=N[CH]S + [H], 82.2
- C-C: C[C]=O + [CH2]C=NCS, 71.5
- C-N: CC(=O)CC=[N] + [CH2]S, 68.8
- C-S: [CH2]N=CCC(C)=O + [SH], 62.3

## CCOC(=O)C(O)O

- O-H: CCOC(=O)C([O])O + [H], 106.1
- C-H: [CH2]COC(=O)C(O)O + [H], 102.4
- C-O: CC[O] + O=[C]C(O)O, 101.3
- C-H: C[CH]OC(=O)C(O)O + [H], 98.4
- C-C: [CH3] + [CH2]OC(=O)C(O)O, 90.6
- C-C: CCO[C]=O + O[CH]O, 89.9
- C-O: CCOC(=O)[CH]O + [OH], 84.3
- C-H: CCOC(=O)[C](O)O + [H], 82.0